Relaxed molecules: calculated positions (bohr); atoms in the order of the SMILES, hydrogens last

## O=C(O)CCOCC(F)(F)F

Positions:
O1 0.711 -2.816 -3.730
C2 -0.431 -0.962 -4.380
O3 -0.304 -0.022 -6.741
C4 -2.193 0.551 -2.736
C5 -1.657 0.094 0.024
O6 0.736 1.205 0.549
C7 2.177 -0.037 2.375
C8 1.377 0.622 5.044
F9 2.892 -0.530 6.707
F10 -0.993 -0.119 5.533
F11 1.492 3.097 5.481
H12 0.815 -1.124 -7.671
H13 -2.011 2.546 -3.198
H14 -4.121 -0.017 -3.201
H15 -1.595 -1.930 0.412
H16 -3.111 0.953 1.202
H17 4.127 0.578 2.158
H18 2.088 -2.090 2.171

Double bond: O1=C2

## NC(=O)NC(=O)NCc1ccccc1

Positions:
N1 2.941 -6.798 -2.997
C2 1.446 -7.278 -0.997
O3 0.475 -9.299 -0.511
N4 0.972 -5.213 0.609
C5 1.975 -2.805 0.505
O6 3.489 -2.124 -1.100
N7 1.160 -1.268 2.408
C8 1.759 1.419 2.370
C9 -0.221 2.975 1.042
C10 -1.912 4.443 2.426
C11 -3.785 5.833 1.208
C12 -3.980 5.759 -1.408
C13 -2.292 4.299 -2.804
C14 -0.423 2.915 -1.589
H15 3.412 -8.278 -4.077
H16 3.804 -5.105 -3.132
H17 -0.124 -5.708 2.079
H18 -0.432 -1.771 3.315
H19 1.967 2.051 4.316
H20 3.577 1.596 1.431
H21 -1.758 4.511 4.463
H22 -5.084 6.969 2.301
H23 -5.430 6.837 -2.358
H24 -2.430 4.249 -4.842
H25 0.894 1.781 -2.666

Double bonds: C2=O3, C5=O6
Aromatic bonds: C9:C10, C9:C14, C10:C11, C11:C12, C12:C13, C13:C14

## C[Si](C)(C)c1ccc(C(=O)O)[nH]1

Positions:
C1 2.132 -5.131 -0.950
Si2 -0.008 -2.462 -1.771
C3 -3.383 -3.490 -1.705
C4 0.759 -1.172 -4.964
C5 0.478 0.056 0.647
C6 2.097 0.106 2.723
C7 1.787 2.430 3.988
C8 -0.022 3.765 2.662
C9 -1.152 6.241 3.003
O10 -2.750 7.119 1.618
O11 -0.247 7.483 5.029
N12 -0.783 2.313 0.668
H13 1.710 -5.880 0.924
H14 1.916 -6.670 -2.305
H15 4.106 -4.542 -0.975
H16 -3.894 -4.241 0.143
H17 -4.654 -1.920 -2.120
H18 -3.730 -4.959 -3.111
H19 -0.446 0.432 -5.437
H20 2.717 -0.540 -5.057
H21 0.478 -2.608 -6.417
H22 3.366 -1.395 3.247
H23 2.744 3.083 5.660
H24 -1.126 9.081 5.068
H25 -2.100 2.903 -0.567

Double bond: C9=O10
Aromatic bonds: C5:C6, C5:N12, C6:C7, C7:C8, C8:N12